**Computed conformers (isolated molecules, atoms numbered as in the SMILES, hydrogens last, ±0.004 eV)**

**CSC/C=C\NC(C)=O**

| conformer | shape | ΔE (eV) |
| --- | --- | --- |
| 1 | C1-S2-C3-C4 53°; S2-C3-C4-C5 51°; C4-C5-N6-C7 177°; C5-N6-C7-C8 177° | 0.000 |
| 2 | C1-S2-C3-C4 -52°; S2-C3-C4-C5 -49°; C4-C5-N6-C7 -179°; C5-N6-C7-C8 -178° | 0.000 |
| 3 | C1-S2-C3-C4 52°; S2-C3-C4-C5 49°; C4-C5-N6-C7 178°; C5-N6-C7-C8 173° | 0.001 |
| 4 | C1-S2-C3-C4 -176°; S2-C3-C4-C5 68°; C4-C5-N6-C7 174°; C5-N6-C7-C8 176° | 0.036 |
| 5 | C1-S2-C3-C4 63°; S2-C3-C4-C5 -107°; C4-C5-N6-C7 179°; C5-N6-C7-C8 -178° | 0.059 |

**CC(C)(CC=O)[C@H]1CCCS[C@H]1Cl**

| conformer | shape | ΔE (eV) |
| --- | --- | --- |
| 1 | C1-C2-C4-C5 -58°; C2-C4-C5-O6 -1°; C1-C2-C7-C8 -167°; C2 on C7 equatorial; Cl13 on C12 axial | 0.000 |
| 2 | C1-C2-C4-C5 -54°; C2-C4-C5-O6 -100°; C1-C2-C7-C8 -164°; C2 on C7 equatorial; Cl13 on C12 axial | 0.009 |
| 3 | C1-C2-C4-C5 68°; C2-C4-C5-O6 -102°; C1-C2-C7-C8 -164°; C2 on C7 equatorial; Cl13 on C12 axial | 0.028 |
| 4 | C1-C2-C4-C5 63°; C2-C4-C5-O6 -3°; C1-C2-C7-C8 -41°; C2 on C7 equatorial; Cl13 on C12 axial | 0.039 |
| 5 | C1-C2-C4-C5 -48°; C2-C4-C5-O6 -129°; C1-C2-C7-C8 -44°; C2 on C7 equatorial; Cl13 on C12 axial | 0.042 |

**OB(O)[C@]1(C#Cc2ccnnn2)CC[C@H](Cl)NC1**

| conformer | shape | ΔE (eV) |
| --- | --- | --- |
| 1 | H19-O1-B2-O3 0°; O1-B2-O3-H20 179°; O1-B2-C4-C5 -178° | 0.000 |
| 2 | H19-O1-B2-O3 -2°; O1-B2-O3-H20 3°; O1-B2-C4-C5 -97°; B2 on C4 axial; C5 on C4 equatorial; Cl16 on C15 equatorial | 0.164 |
| 3 | H19-O1-B2-O3 3°; O1-B2-O3-H20 -2°; O1-B2-C4-C5 93°; B2 on C4 equatorial; C5 on C4 axial; Cl16 on C15 axial | 0.167 |

**NCCCc1cccc(C2CC2)c1**

| conformer | shape | ΔE (eV) |
| --- | --- | --- |
| 1 | H14-N1-C2-C3 177°; N1-C2-C3-C4 179°; C2-C3-C4-C5 62°; C3-C4-C5-C6 70°; C8-C9-C10-C11 -143° | 0.000 |
| 2 | H14-N1-C2-C3 -177°; N1-C2-C3-C4 61°; C2-C3-C4-C5 62°; C3-C4-C5-C6 80°; C8-C9-C10-C11 -126° | 0.009 |
| 3 | H14-N1-C2-C3 -176°; N1-C2-C3-C4 61°; C2-C3-C4-C5 62°; C3-C4-C5-C6 -98°; C8-C9-C10-C11 -129° | 0.012 |
| 4 | H14-N1-C2-C3 -75°; N1-C2-C3-C4 61°; C2-C3-C4-C5 58°; C3-C4-C5-C6 -111°; C8-C9-C10-C11 54° | 0.033 |
| 5 | H14-N1-C2-C3 59°; N1-C2-C3-C4 -180°; C2-C3-C4-C5 180°; C3-C4-C5-C6 -89°; C8-C9-C10-C11 -126° | 0.043 |

**C=CCCSSCCN**

| conformer | shape | ΔE (eV) |
| --- | --- | --- |
| 1 | C1-C2-C3-C4 114°; C2-C3-C4-S5 179°; C3-C4-S5-S6 68°; C4-S5-S6-C7 87°; S5-S6-C7-C8 70° | 0.000 |
| 2 | C1-C2-C3-C4 1°; C2-C3-C4-S5 179°; C3-C4-S5-S6 179°; C4-S5-S6-C7 85°; S5-S6-C7-C8 67° | 0.004 |
| 3 | C1-C2-C3-C4 -125°; C2-C3-C4-S5 64°; C3-C4-S5-S6 171°; C4-S5-S6-C7 95°; S5-S6-C7-C8 -66° | 0.007 |
| 4 | C1-C2-C3-C4 -115°; C2-C3-C4-S5 -175°; C3-C4-S5-S6 -66°; C4-S5-S6-C7 96°; S5-S6-C7-C8 71° | 0.013 |
| 5 | C1-C2-C3-C4 124°; C2-C3-C4-S5 -64°; C3-C4-S5-S6 -175°; C4-S5-S6-C7 -87°; S5-S6-C7-C8 -69° | 0.013 |

**NC(=O)N[C@H]([SiH3])C(=O)O**

| conformer | shape | ΔE (eV) |
| --- | --- | --- |
| 1 | H10-N1-C2-O3 152°; N1-C2-N4-C5 -170°; C2-N4-C5-Si6 -88°; N4-C5-C7-O8 3°; C5-C7-O9-H17 -179° | 0.000 |
| 2 | H10-N1-C2-O3 13°; N1-C2-N4-C5 -166°; C2-N4-C5-Si6 -154°; N4-C5-C7-O8 17°; C5-C7-O9-H17 -178° | 0.037 |
| 3 | H10-N1-C2-O3 9°; N1-C2-N4-C5 178°; C2-N4-C5-Si6 -163°; N4-C5-C7-O8 123°; C5-C7-O9-H17 -1°; hydrogen bond O9-H···O3 1.74 Å | 0.042 |
| 4 | H10-N1-C2-O3 -17°; N1-C2-N4-C5 165°; C2-N4-C5-Si6 -161°; N4-C5-C7-O8 129°; C5-C7-O9-H17 -3°; hydrogen bond O9-H···O3 1.71 Å | 0.055 |
| 5 | H10-N1-C2-O3 14°; N1-C2-N4-C5 -168°; C2-N4-C5-Si6 -166°; N4-C5-C7-O8 -164°; C5-C7-O9-H17 180° | 0.094 |